Calculated proton affinities of C=CCC(O)(OC)N(C)C (isolated molecules, 298.15 K, ±2 kJ/mol)

ion formed             atom  proton affinity (kJ/mol)
C=CCC(O)(OC)[NH+](C)C  N     961.5